**Conformers, computed (isolated molecules, atoms numbered as in the SMILES, hydrogens last, ±0.4 kJ/mol)**

CCc1cc(-c2ccc(N)cc2)on1

conformer: shape | relative energy (kJ/mol)
1: C1-C2-C3-C4 -64°; C4-C5-C6-C7 -172°; C8-C9-N10-H23 -26° | 0.00
2: C1-C2-C3-C4 -63°; C4-C5-C6-C7 -9°; C8-C9-N10-H23 26° | 0.12
3: C1-C2-C3-C4 178°; C4-C5-C6-C7 172°; C8-C9-N10-H23 -26° | 1.38

C=C(/C=C/C(C)C)[Si](C)(C)C

1: C1-C2-C3-C4 179°; C3-C4-C5-C6 -120°; C1-C2-Si8-C9 -118° | 0.00
2: C1-C2-C3-C4 -44°; C3-C4-C5-C6 119°; C1-C2-Si8-C9 120° | 7.96
3: C1-C2-C3-C4 44°; C3-C4-C5-C6 -122°; C1-C2-Si8-C9 0° | 9.21
4: C1-C2-C3-C4 -46°; C3-C4-C5-C6 0°; C1-C2-Si8-C9 -7° | 9.33

C=C(/C=C\C(C)C)[Si](C)(C)C

1: C1-C2-C3-C4 -60°; C3-C4-C5-C6 -123°; C1-C2-Si8-C9 -126° | 0.00
2: C1-C2-C3-C4 -57°; C3-C4-C5-C6 -125°; C1-C2-Si8-C9 117° | 0.10
3: C1-C2-C3-C4 -63°; C3-C4-C5-C6 -121°; C1-C2-Si8-C9 1° | 0.19

Nc1ccc(NC(=S)NC=O)cc1

1: H14-N1-C2-C3 27°; C4-C5-N6-C7 -176°; C5-N6-C7-S8 0°; N6-C7-N9-C10 -1°; C7-N9-C10-O11 0°; hydrogen bond N6-H···O11 1.82 Å | 0.00
2: H14-N1-C2-C3 -25°; C4-C5-N6-C7 -111°; C5-N6-C7-S8 -178°; N6-C7-N9-C10 -178°; C7-N9-C10-O11 -179° | 11.64
3: H14-N1-C2-C3 157°; C4-C5-N6-C7 -63°; C5-N6-C7-S8 1°; N6-C7-N9-C10 178°; C7-N9-C10-O11 180° | 25.79
4: H14-N1-C2-C3 -158°; C4-C5-N6-C7 -144°; C5-N6-C7-S8 -150°; N6-C7-N9-C10 31°; C7-N9-C10-O11 170° | 26.23

CSCC(=O)NCc1ccc(C)cc1

1: C1-S2-C3-C4 -61°; S2-C3-C4-O5 143°; C3-C4-N6-C7 169°; C4-N6-C7-C8 -84°; N6-C7-C8-C9 83° | 0.00
2: C1-S2-C3-C4 -62°; S2-C3-C4-O5 145°; C3-C4-N6-C7 169°; C4-N6-C7-C8 -85°; N6-C7-C8-C9 -94° | 0.03
3: C1-S2-C3-C4 -61°; S2-C3-C4-O5 142°; C3-C4-N6-C7 168°; C4-N6-C7-C8 -84°; N6-C7-C8-C9 84° | 0.09
4: C1-S2-C3-C4 59°; S2-C3-C4-O5 -138°; C3-C4-N6-C7 -167°; C4-N6-C7-C8 82°; N6-C7-C8-C9 -87° | 0.15
5: C1-S2-C3-C4 69°; S2-C3-C4-O5 -159°; C3-C4-N6-C7 173°; C4-N6-C7-C8 -91°; N6-C7-C8-C9 -101° | 4.18

COC(=O)[C@H]1C[C@H]2CCN[C@H]2CS1

1: C1-O2-C3-O4 -2°; O2-C3-C5-C6 160°; C3 on C5 equatorial; C8 on C7 equatorial; N10 on C11 axial | 0.00
2: C1-O2-C3-O4 1°; O2-C3-C5-C6 -77°; C3 on C5 equatorial; C8 on C7 equatorial; N10 on C11 axial | 1.58
3: C1-O2-C3-O4 -4°; O2-C3-C5-C6 149° | 2.33
4: C1-O2-C3-O4 -3°; O2-C3-C5-C6 156° | 3.41
5: C1-O2-C3-O4 3°; O2-C3-C5-C6 -51° | 6.72